**Vibrations of CCO[C@@]1(C(N)=O)[C@@H]([P@](C)[C@H](NC)S(N)(=O)=O)CC[C@@H]1[Si](C)(C)C, C14H32N3O4PSSi, calculated (gas phase, harmonic)**

Frequencies (harmonic, cm-1): 27, 37, 41, 48, 51, 65, 89, 92, 100, 106, 122, 129, 142, 146, 149, 157, 162, 165, 175, 187, 192, 197, 204, 210, 224, 228, 239, 244, 259, 263, 266, 276, 295, 301, 329, 333, 358, 367, 388, 404, 411, 420, 423, 486, 523, 537, 576, 615, 634, 640, 650, 670, 678, 687, 688, 696, 708, 712, 736, 752, 766, 770, 788, 812, 833, 836, 860, 864, 867, 884, 901, 907, 921, 926, 935, 992, 1002, 1021, 1027, 1048, 1083, 1103, 1111, 1115, 1125, 1132, 1145, 1160, 1165, 1168, 1184, 1189, 1204, 1224, 1246, 1271, 1276, 1284, 1288, 1293, 1296, 1315, 1317, 1329, 1334, 1342, 1374, 1399, 1409, 1437, 1455, 1459, 1460, 1462, 1464, 1468, 1473, 1481, 1482, 1493, 1500, 1504, 1506, 1508, 1523, 1534, 1534, 1600, 1602, 1733, 3018, 3025, 3025, 3027, 3028, 3033, 3040, 3045, 3046, 3059, 3064, 3076, 3081, 3099, 3100, 3102, 3103, 3104, 3116, 3126, 3127, 3130, 3130, 3132, 3135, 3149, 3161, 3468, 3534, 3595, 3622, 3736
Zero-point energy: 295.6 kcal/mol
Entropy at 298.15 K (vibrations below 60 cm^-1 counted as 60): 803.4 J/(mol K)
Rotational constants (GHz): 0.289, 0.144, 0.124